# Bond dissociation enthalpies of COC(=O)C1([N+](=O)[O-])CCOC1, computed (gas phase, 298.15 K, from a machine-learned potential, ±0.5 kcal/mol)

bond	radicals formed	bond dissociation enthalpy (kcal/mol)
C-O	C[O] + O=[C]C1([N+](=O)[O-])CCOC1	101.2
C-H	[CH2]OC(=O)C1([N+](=O)[O-])CCOC1 + [H]	100.4
C-H	COC(=O)C1([N+](=O)[O-])[CH]COC1 + [H]	100.0
C-H	COC(=O)C1([N+](=O)[O-])C[CH]OC1 + [H]	96.5
C-H	COC(=O)C1([N+](=O)[O-])[CH]OCC1 + [H]	91.7
C-O	[CH3] + [O]C(=O)C1([N+](=O)[O-])CCOC1	91.1
C-C	CO[C]=O + O=[N+]([O-])[C]1CCOC1	84.4
C-N	COC(=O)[C]1CCOC1 + O=[N+][O-]	49.1